Proton affinities, calculated (gas phase, 298.15 K, ±3 kJ/mol):

**C#Cc1cccc(Cl)n1**

ion formed: atom; proton affinity (kJ/mol)
C#Cc1cccc(Cl)[nH+]1: N; 905.9

**NCCOC(=O)C(O)Cc1ccccc1**

[NH3+]CCOC(=O)C(O)Cc1ccccc1: N; 962.4

**O=C(O)Cc1cccc(COc2ccccc2)c1**

OC(=[OH+])Cc1cccc(COc2ccccc2)c1: O; 844.4
O=C(O)Cc1cccc(C[OH+]c2ccccc2)c1: O; 838.8
O=C([OH2+])Cc1cccc(COc2ccccc2)c1: O; 800.6